Reaction enthalpies from bond strengths, computed (isolated molecules, 298.15 K, bond dissociation enthalpies in kJ/mol, ±2 kJ/mol)

CCCC(C)(C)NC(C)=O + hydrogen, [H][H] → acetaldehyde, CC=O + CCCC(C)(C)N
Broken: C-N in CCCC(C)(C)NC(C)=O 400, H-H in hydrogen, [H][H] 435
Formed: C-H in acetaldehyde, CC=O 373, N-H in CCCC(C)(C)N 420
ΔH = 835 - 793 = 42 kJ/mol

CCCC(C)(C)OC + water, O → CCCC(C)(O)OC + methane, C
Broken: C-C in CCCC(C)(C)OC 357, O-H in water, O 496
Formed: C-O in CCCC(C)(O)OC 419, C-H in methane, C 438
ΔH = 853 - 857 = -4 kJ/mol

CCCC(C)(C)S + water, O → methanol, CO + CCCC(C)S
Broken: C-C in CCCC(C)(C)S 347, O-H in water, O 496
Formed: C-O in methanol, CO 384, C-H in CCCC(C)S 389
ΔH = 843 - 773 = 70 kJ/mol

CCCC(C)(C)[N+](=O)[O-] + ammonia, N → CCCC(C)(C)N + O=[NH+][O-]
Broken: C-N in CCCC(C)(C)[N+](=O)[O-] 262, N-H in ammonia, N 449
Formed: C-N in CCCC(C)(C)N 357, N-H in O=[NH+][O-] 294
ΔH = 711 - 651 = 60 kJ/mol

CN(C)C(C)(C)C + water, O → tert-butanol, CC(C)(C)O + dimethylamine, CNC
Broken: C-N in CN(C)C(C)(C)C 310, O-H in water, O 496
Formed: C-O in tert-butanol, CC(C)(C)O 402, N-H in dimethylamine, CNC 393
ΔH = 806 - 795 = 11 kJ/mol